Isomers of C6H8ClNO, computed (gas phase, 298.15 K, ±1.7 kJ/mol)

| isomer | ΔH relative to the lowest isomer listed (kJ/mol) |
| --- | --- |
| COc1ccc(CCl)[nH]1 | 0.0 |
| N#C[C@@H](CCl)C[C@H]1CO1 | 76.9 |